Conformers, calculated (isolated molecules, atoms numbered as in the SMILES, hydrogens last, from a machine-learned potential, ±0.4 kJ/mol)

C#Cc1cccnc1C(=O)OC:

{"conformer": "1", "shape": "N7-C8-C9-O10 140°; C8-C9-O11-C12 178°", "delta_e_kj_per_mol": 0.0}
{"conformer": "2", "shape": "N7-C8-C9-O10 -61°; C8-C9-O11-C12 178°", "delta_e_kj_per_mol": 2.0}

C[C@H]1[C@H](CC(=O)c2cncs2)[C@H]1OC(=O)[C@H]1CCCN1:

{"conformer": "1", "shape": "C2-C3-C4-C5 -39°; C3-C4-C5-O6 85°; C4-C5-C7-C8 6°; C3-C12-O13-C14 -79°; C12-O13-C14-O15 1°", "delta_e_kj_per_mol": 0.0}
{"conformer": "2", "shape": "C2-C3-C4-C5 84°; C3-C4-C5-O6 7°; C4-C5-C7-C8 1°; C3-C12-O13-C14 158°; C12-O13-C14-O15 1°", "delta_e_kj_per_mol": 0.7}
{"conformer": "3", "shape": "C2-C3-C4-C5 -155°; C3-C4-C5-O6 -79°; C4-C5-C7-C8 8°; C3-C12-O13-C14 -84°; C12-O13-C14-O15 1°", "delta_e_kj_per_mol": 1.5}
{"conformer": "4", "shape": "C2-C3-C4-C5 -158°; C3-C4-C5-O6 -7°; C4-C5-C7-C8 -1°; C3-C12-O13-C14 156°; C12-O13-C14-O15 0°; hydrogen bond N20-H···O15 2.19 Å", "delta_e_kj_per_mol": 2.5}
{"conformer": "5", "shape": "C2-C3-C4-C5 -36°; C3-C4-C5-O6 -4°; C4-C5-C7-C8 0°; C3-C12-O13-C14 -78°; C12-O13-C14-O15 1°; hydrogen bond N20-H···O15 2.19 Å", "delta_e_kj_per_mol": 5.3}

C[C@H]1[C@H](CC(=O)c2cncs2)[C@H]1OC(=O)[C@@H]1CCCN1:

{"conformer": "1", "shape": "C2-C3-C4-C5 -137°; C3-C4-C5-O6 113°; C4-C5-C7-C8 -8°; C3-C12-O13-C14 -83°; C12-O13-C14-O15 -8°", "delta_e_kj_per_mol": 0.0}
{"conformer": "2", "shape": "C2-C3-C4-C5 86°; C3-C4-C5-O6 2°; C4-C5-C7-C8 0°; C3-C12-O13-C14 -80°; C12-O13-C14-O15 -2°", "delta_e_kj_per_mol": 2.2}
{"conformer": "3", "shape": "C2-C3-C4-C5 82°; C3-C4-C5-O6 -98°; C4-C5-C7-C8 5°; C3-C12-O13-C14 -77°; C12-O13-C14-O15 -2°", "delta_e_kj_per_mol": 2.6}
{"conformer": "4", "shape": "C2-C3-C4-C5 82°; C3-C4-C5-O6 5°; C4-C5-C7-C8 0°; C3-C12-O13-C14 156°; C12-O13-C14-O15 1°", "delta_e_kj_per_mol": 4.1}
{"conformer": "5", "shape": "C2-C3-C4-C5 -163°; C3-C4-C5-O6 -14°; C4-C5-C7-C8 0°; C3-C12-O13-C14 -97°; C12-O13-C14-O15 -9°; hydrogen bond N20-H···O15 2.22 Å", "delta_e_kj_per_mol": 4.6}